One bond to hydrogen stretched or pressed, computed positions (Å) and forces (eV/Å, ±0.009). Atoms in the order of the SMILES, hydrogens last

| molecule | bond | relaxed length (Å) | length (Å) | force on H, away from its neighbour (eV/Å) | energy above the relaxed shape (eV) |
| --- | --- | --- | --- | --- | --- |
| C[S@@](=O)[C@H]1C[C@@H]1/C=C/c1ccco1 | C1–H16 | 1.09 | 1.00 | 3.74 | 0.15 |

C[S@@](=O)[C@H]1C[C@@H]1/C=C/c1ccco1

| atom | x (Å) | y (Å) | z (Å) | Fx (eV/Å) | Fy (eV/Å) | Fz (eV/Å) |
| --- | --- | --- | --- | --- | --- | --- |
| C1 | 0.13 | 3.65 | -0.65 | 0.95 | -0.44 | -3.40 |
| S2 | -1.33 | 3.25 | -1.61 | 0.03 | -0.02 | -0.02 |
| O3 | -0.86 | 2.87 | -2.97 | -0.02 | 0.00 | -0.03 |
| C4 | -1.68 | 1.71 | -0.76 | -0.01 | 0.02 | -0.01 |
| C5 | -2.32 | 0.62 | -1.57 | -0.01 | -0.01 | 0.02 |
| C6 | -0.87 | 0.50 | -1.15 | 0.01 | -0.01 | 0.00 |
| C7 | -0.48 | -0.46 | -0.11 | 0.00 | -0.01 | 0.01 |
| C8 | 0.71 | -1.07 | -0.07 | 0.00 | -0.01 | 0.01 |
| C9 | 1.13 | -2.01 | 0.94 | -0.02 | 0.00 | 0.00 |
| C10 | 2.28 | -2.72 | 1.10 | 0.02 | 0.00 | -0.01 |
| C11 | 2.11 | -3.49 | 2.29 | -0.03 | 0.00 | 0.02 |
| C12 | 0.88 | -3.19 | 2.76 | 0.01 | -0.01 | 0.00 |
| O13 | 0.26 | -2.29 | 1.95 | 0.01 | 0.01 | -0.01 |
| H14 | 0.85 | 2.84 | -0.76 | 0.00 | 0.01 | -0.07 |
| H15 | 0.53 | 4.58 | -1.06 | 0.01 | -0.04 | -0.06 |
| H16 | -0.13 | 3.78 | 0.31 | -0.97 | 0.48 | 3.58 |
| H17 | -1.98 | 1.84 | 0.27 | 0.00 | 0.00 | 0.00 |
| H18 | -3.05 | 0.00 | -1.08 | 0.01 | 0.01 | -0.01 |
| H19 | -2.49 | 0.83 | -2.62 | 0.00 | 0.00 | 0.00 |
| H20 | -0.16 | 0.67 | -1.95 | 0.01 | 0.01 | -0.01 |
| H21 | -1.20 | -0.67 | 0.68 | 0.00 | 0.00 | 0.00 |
| H22 | 1.44 | -0.87 | -0.85 | 0.00 | 0.00 | -0.01 |
| H23 | 3.13 | -2.69 | 0.45 | 0.00 | 0.00 | 0.00 |
| H24 | 2.81 | -4.18 | 2.74 | 0.01 | 0.00 | 0.00 |
| H25 | 0.31 | -3.52 | 3.62 | 0.01 | 0.00 | -0.01 |